**Bond strengths (calculated, isolated molecules, 298.15 K, machine-learned potential, ±0.02 eV)**

N#CCc1ncccn1:

| bond | radicals formed | bond dissociation enthalpy (eV) |
| --- | --- | --- |
| C-H | N#C[CH]c1ncccn1 + hydrogen atom, [H] | 3.729 |
| C-C | [CH2]C#N + [c]1ncccn1 | 4.031 |
| C-H | N#CCc1n[c]ccn1 + hydrogen atom, [H] | 4.654 |
| C-C | [C]#N + [CH2]c1ncccn1 | 4.717 |
| C-H | N#CCc1nc[c]cn1 + hydrogen atom, [H] | 4.987 |

N#Cc1ccnc(O)n1:

| bond | radicals formed | bond dissociation enthalpy (eV) |
| --- | --- | --- |
| O-H | N#Cc1ccnc([O])n1 + hydrogen atom, [H] | 4.603 |
| C-H | N#Cc1c[c]nc(O)n1 + hydrogen atom, [H] | 4.677 |
| C-H | N#Cc1[c]cnc(O)n1 + hydrogen atom, [H] | 5.095 |
| C-O | N#Cc1ccn[c]n1 + hydroxyl radical, [OH] | 5.156 |
| C-C | [C]#N + Oc1n[c]ccn1 | 5.356 |

N#Cc1ncccn1:

| bond | radicals formed | bond dissociation enthalpy (eV) |
| --- | --- | --- |
| C-H | N#Cc1n[c]ccn1 + hydrogen atom, [H] | 4.681 |
| C-H | N#Cc1nc[c]cn1 + hydrogen atom, [H] | 4.993 |
| C-C | [C]#N + [c]1ncccn1 | 5.411 |

NCc1nccc(S)n1:

| bond | radicals formed | bond dissociation enthalpy (eV) |
| --- | --- | --- |
| C-H | N[CH]c1nccc(S)n1 + hydrogen atom, [H] | 3.296 |
| C-N | amino radical, [NH2] + [CH2]c1nccc(S)n1 | 3.313 |
| C-S | NCc1n[c]ccn1 + sulfanyl radical, [SH] | 3.689 |
| S-H | NCc1nccc([S])n1 + hydrogen atom, [H] | 3.862 |
| C-C | [CH2]N + Sc1ccn[c]n1 | 4.125 |
| N-H | [NH]Cc1nccc(S)n1 + hydrogen atom, [H] | 4.338 |
| C-H | NCc1n[c]cc(S)n1 + hydrogen atom, [H] | 4.639 |
| C-H | NCc1nc[c]c(S)n1 + hydrogen atom, [H] | 4.991 |

NCc1ncccn1:

| bond | radicals formed | bond dissociation enthalpy (eV) |
| --- | --- | --- |
| C-H | N[CH]c1ncccn1 + hydrogen atom, [H] | 3.298 |
| C-N | amino radical, [NH2] + [CH2]c1ncccn1 | 3.302 |
| C-C | [CH2]N + [c]1ncccn1 | 4.109 |
| N-H | [NH]Cc1ncccn1 + hydrogen atom, [H] | 4.333 |
| C-H | NCc1n[c]ccn1 + hydrogen atom, [H] | 4.606 |
| C-H | NCc1nc[c]cn1 + hydrogen atom, [H] | 4.971 |

Nc1ccnc(N)n1:

| bond | radicals formed | bond dissociation enthalpy (eV) |
| --- | --- | --- |
| N-H | [NH]c1ccnc(N)n1 + hydrogen atom, [H] | 4.330 |
| N-H | [NH]c1nccc(N)n1 + hydrogen atom, [H] | 4.503 |
| C-N | amino radical, [NH2] + Nc1n[c]ccn1 | 4.642 |
| C-H | Nc1c[c]nc(N)n1 + hydrogen atom, [H] | 4.642 |
| C-N | Nc1ccn[c]n1 + amino radical, [NH2] | 4.800 |
| C-H | Nc1[c]cnc(N)n1 + hydrogen atom, [H] | 5.016 |